Calculated positions (Å), molecules relaxed and distorted. Atoms in the order of the SMILES, hydrogens last

C=C(C)C(=O)/C=C/[C@H](O)C1CCC1

Relaxed:
29
positions
C 0.46 0.10 4.18
C 1.29 -0.67 3.47
C 2.25 -1.63 4.10
C 1.35 -0.61 1.98
O 2.23 -1.21 1.39
C 0.34 0.19 1.23
C 0.46 0.35 -0.09
C -0.51 1.09 -0.94
O -1.53 1.64 -0.12
C -1.08 0.19 -2.02
C -1.96 0.84 -3.11
C -1.29 -0.10 -4.14
C -0.14 -0.31 -3.13
H 0.46 0.04 5.26
H -0.22 0.80 3.72
H 3.28 -1.36 3.84
H 2.09 -2.64 3.73
H 2.14 -1.62 5.18
H -0.50 0.63 1.75
H 1.30 -0.10 -0.59
H 0.03 1.91 -1.44
H -2.19 2.04 -0.70
H -1.61 -0.64 -1.55
H -1.66 1.88 -3.28
H -3.04 0.79 -3.00
H -1.05 0.31 -5.12
H -1.87 -1.01 -4.27
H 0.29 -1.30 -3.03
H 0.67 0.41 -3.30

0.44 eV higher:
29
positions
C 0.46 0.10 4.18
C 1.29 -0.67 3.47
C 2.25 -1.63 4.10
C 1.35 -0.61 1.98
O 2.16 -1.16 1.44
C 0.34 0.19 1.23
C 0.46 0.35 -0.09
C -0.51 1.09 -0.94
O -1.53 1.64 -0.12
C -1.08 0.19 -2.02
C -1.96 0.84 -3.11
C -1.29 -0.10 -4.14
C -0.14 -0.31 -3.13
H 0.46 0.04 5.26
H -0.22 0.80 3.72
H 3.28 -1.36 3.84
H 2.09 -2.64 3.73
H 2.14 -1.62 5.18
H -0.50 0.63 1.75
H 1.30 -0.10 -0.59
H 0.03 1.91 -1.44
H -2.19 2.04 -0.70
H -1.61 -0.64 -1.55
H -1.66 1.88 -3.28
H -3.04 0.79 -3.00
H -1.05 0.31 -5.12
H -1.87 -1.01 -4.27
H 0.29 -1.30 -3.03
H 0.67 0.41 -3.30

CSCC[C@H](Br)CC(C)=O

5.68 eV higher:
23
positions
C 0.93 1.74 1.87
S 0.07 0.14 2.02
C -1.57 0.53 1.19
C -1.45 0.79 -0.37
C -1.39 -0.32 -1.39
Br -2.88 -1.43 -1.33
C -0.04 -1.24 -0.89
C 1.33 -0.55 -1.02
C 2.36 -1.50 -0.55
O 1.36 0.54 -1.46
H 0.96 2.07 0.77
H 0.09 2.54 2.23
H 1.62 1.76 2.30
H -2.01 1.38 1.60
H -2.17 -0.24 1.27
H -0.67 1.57 -0.52
H -2.44 1.18 -0.67
H -1.24 0.02 -2.36
H 0.01 -2.16 -1.68
H -0.33 -1.74 -0.08
H 2.35 -2.35 -0.89
H 2.20 -1.70 0.55
H 3.40 -0.95 -0.72

Relaxed:
23
positions
C 0.76 1.77 1.83
S -0.02 0.15 1.98
C -1.59 0.48 1.14
C -1.50 0.81 -0.34
C -1.29 -0.35 -1.30
Br -2.92 -1.45 -1.35
C -0.13 -1.29 -1.02
C 1.21 -0.59 -1.01
C 2.37 -1.40 -0.50
O 1.35 0.55 -1.42
H 1.00 2.00 0.80
H 0.11 2.54 2.26
H 1.68 1.72 2.41
H -2.08 1.29 1.67
H -2.20 -0.41 1.30
H -0.69 1.52 -0.52
H -2.42 1.32 -0.64
H -1.22 0.04 -2.31
H -0.09 -2.05 -1.80
H -0.26 -1.81 -0.07
H 2.41 -2.37 -1.01
H 2.22 -1.59 0.56
H 3.30 -0.86 -0.65

C[S@](=O)CC(=O)/N=C/c1ccc(N)cc1

0.38 eV higher:
27
positions
C 0.94 -3.13 -3.72
S 1.26 -1.38 -3.46
O 1.89 -1.26 -2.12
C -0.47 -0.84 -3.29
C -1.00 -1.32 -1.95
O -1.42 -2.44 -1.79
N -1.01 -0.34 -0.96
C -0.23 -0.47 0.04
C -0.21 0.47 1.15
C 0.71 0.30 2.18
C 0.76 1.17 3.25
C -0.13 2.25 3.32
N -0.14 3.10 4.42
C -1.07 2.42 2.29
C -1.03 1.54 1.30
H 1.92 -3.60 -3.75
H 0.44 -3.26 -4.67
H 0.34 -3.51 -2.90
H -1.04 -1.27 -4.11
H -0.45 0.24 -3.34
H 0.49 -1.29 0.08
H 1.41 -0.53 2.13
H 1.48 1.03 4.05
H -0.53 4.01 4.25
H 0.72 3.14 4.93
H -1.76 3.25 2.34
H -1.82 1.69 0.42

Relaxed:
27
positions
C 0.94 -3.13 -3.72
S 1.26 -1.38 -3.46
O 1.89 -1.26 -2.12
C -0.47 -0.84 -3.29
C -1.00 -1.32 -1.95
O -1.42 -2.44 -1.79
N -1.01 -0.34 -0.96
C -0.23 -0.47 0.04
C -0.21 0.47 1.15
C 0.71 0.30 2.18
C 0.76 1.17 3.25
C -0.13 2.25 3.32
N -0.14 3.10 4.42
C -1.07 2.42 2.29
C -1.10 1.55 1.22
H 1.92 -3.60 -3.75
H 0.44 -3.26 -4.67
H 0.34 -3.51 -2.90
H -1.04 -1.27 -4.11
H -0.45 0.24 -3.34
H 0.49 -1.29 0.08
H 1.41 -0.53 2.13
H 1.48 1.03 4.05
H -0.53 4.01 4.25
H 0.72 3.14 4.93
H -1.76 3.25 2.34
H -1.82 1.69 0.42

Oc1cc(-c2cccs2)ccn1

Relaxed:
19
positions
O 1.22 -1.98 -2.97
C 0.46 -1.04 -2.36
C 0.64 -0.83 -1.00
C -0.15 0.13 -0.37
C -0.02 0.38 1.06
C 0.47 -0.47 2.03
C 0.44 0.10 3.33
C -0.07 1.37 3.33
S -0.51 1.88 1.76
C -1.07 0.84 -1.16
C -1.15 0.55 -2.51
N -0.41 -0.38 -3.12
H 0.96 -1.97 -3.89
H 1.39 -1.40 -0.46
H 0.81 -1.47 1.82
H 0.77 -0.41 4.22
H -0.20 2.03 4.17
H -1.72 1.58 -0.73
H -1.85 1.08 -3.14

1.92 eV higher:
19
positions
O 1.22 -1.98 -2.97
C 0.46 -1.04 -2.36
C 0.64 -0.83 -1.00
C -0.31 0.32 -0.25
C -0.02 0.38 1.06
C 0.47 -0.47 2.03
C 0.44 0.10 3.33
C -0.07 1.37 3.33
S -0.51 1.88 1.76
C -1.07 0.84 -1.16
C -1.15 0.55 -2.51
N -0.41 -0.38 -3.12
H 0.96 -1.97 -3.89
H 1.39 -1.40 -0.46
H 0.81 -1.47 1.82
H 0.77 -0.41 4.22
H -0.20 2.03 4.17
H -1.72 1.58 -0.73
H -1.85 1.08 -3.14

O=CC(=O)C(=O)S

1.86 eV higher:
9
positions
O 0.96 0.85 2.04
C 0.17 1.25 1.07
C -0.12 0.41 -0.15
O -0.11 0.96 -1.39
C -0.28 -1.00 -0.04
O -0.84 -1.51 1.06
S -0.05 -2.22 -1.29
H -0.26 2.23 1.01
H 0.21 -1.23 -2.24

Relaxed:
9
positions
O 0.94 0.90 1.90
C 0.21 1.28 1.02
C -0.06 0.42 -0.21
O -0.04 0.92 -1.31
C -0.33 -1.07 0.03
O -0.76 -1.43 1.10
S -0.04 -2.15 -1.33
H -0.21 2.30 0.97
H 0.28 -1.16 -2.17

CC(=O)C[C@H]1CN1c1ccc(F)cc1

Relaxed:
26
positions
C -0.09 4.01 1.08
C 0.07 2.76 0.26
O -0.74 2.43 -0.58
C 1.32 1.94 0.52
C 1.27 0.58 -0.11
C 2.04 -0.56 0.46
N 0.60 -0.45 0.67
C -0.23 -1.37 -0.01
C -0.07 -2.74 0.19
C -0.94 -3.65 -0.41
C -1.96 -3.16 -1.20
F -2.81 -4.04 -1.78
C -2.15 -1.81 -1.41
C -1.28 -0.91 -0.81
H -0.29 3.72 2.12
H -0.91 4.60 0.70
H 0.83 4.59 1.08
H 1.47 1.85 1.60
H 2.18 2.51 0.14
H 1.09 0.55 -1.17
H 2.65 -0.41 1.34
H 2.38 -1.32 -0.23
H 0.74 -3.10 0.82
H -0.82 -4.71 -0.27
H -2.96 -1.47 -2.04
H -1.40 0.16 -0.96

0.28 eV higher:
26
positions
C -0.09 4.01 1.08
C 0.07 2.76 0.26
O -0.74 2.43 -0.58
C 1.31 1.95 0.41
C 1.27 0.58 -0.11
C 2.04 -0.56 0.46
N 0.60 -0.45 0.67
C -0.23 -1.37 -0.01
C -0.07 -2.74 0.19
C -0.94 -3.65 -0.41
C -1.96 -3.16 -1.20
F -2.81 -4.04 -1.78
C -2.15 -1.81 -1.41
C -1.28 -0.91 -0.81
H -0.29 3.72 2.12
H -0.91 4.60 0.70
H 0.83 4.59 1.08
H 1.47 1.85 1.60
H 2.18 2.51 0.14
H 1.09 0.55 -1.17
H 2.65 -0.41 1.34
H 2.38 -1.32 -0.23
H 0.74 -3.10 0.82
H -0.82 -4.71 -0.27
H -2.96 -1.47 -2.04
H -1.40 0.16 -0.96